Conformers, calculated (isolated molecules, atoms numbered as in the SMILES, hydrogens last, ±0.4 kJ/mol):

COCC[C@H](F)Br:

conformer	shape	ΔE (kJ/mol)
1	C1-O2-C3-C4 -179°; O2-C3-C4-C5 58°; C3-C4-C5-F6 -175°	0.0
2	C1-O2-C3-C4 179°; O2-C3-C4-C5 -63°; C3-C4-C5-F6 -63°	0.7
3	C1-O2-C3-C4 179°; O2-C3-C4-C5 -179°; C3-C4-C5-F6 58°	7.3
4	C1-O2-C3-C4 80°; O2-C3-C4-C5 58°; C3-C4-C5-F6 -172°	7.6
5	C1-O2-C3-C4 -178°; O2-C3-C4-C5 -176°; C3-C4-C5-F6 -61°	7.7

NNc1nc(CNC2CCCC2)cc2ccnc(C=O)c12:

conformer	shape	ΔE (kJ/mol)
1	H22-N1-N2-C3 -34°; N1-N2-C3-N4 -7°; N4-C5-C6-N7 -57°; C5-C6-N7-C8 -61°; C6-N7-C8-C9 173°; hydrogen bond N2-H···O20 1.73 Å	0.0
2	H22-N1-N2-C3 69°; N1-N2-C3-N4 -6°; N4-C5-C6-N7 51°; C5-C6-N7-C8 58°; C6-N7-C8-C9 -176°; hydrogen bond N2-H···O20 1.72 Å	1.1
3	H22-N1-N2-C3 69°; N1-N2-C3-N4 -6°; N4-C5-C6-N7 53°; C5-C6-N7-C8 59°; C6-N7-C8-C9 -174°; hydrogen bond N2-H···O20 1.72 Å	1.2
4	H22-N1-N2-C3 -73°; N1-N2-C3-N4 6°; N4-C5-C6-N7 157°; C5-C6-N7-C8 -92°; C6-N7-C8-C9 -172°; hydrogen bond N2-H···O20 1.73 Å	4.6
5	H22-N1-N2-C3 -76°; N1-N2-C3-N4 7°; N4-C5-C6-N7 -135°; C5-C6-N7-C8 56°; C6-N7-C8-C9 66°; hydrogen bond N2-H···O20 1.73 Å	9.3

C=C(C)[C@@H]1CC[C@H](Cl)CC1:

conformer	shape	ΔE (kJ/mol)
1	C1-C2-C4-C5 -118°; C2 on C4 equatorial; Cl8 on C7 axial	0.0
2	C1-C2-C4-C5 -9°; C2 on C4 axial; Cl8 on C7 equatorial	6.2
3	C1-C2-C4-C5 -124°	25.9
4	C1-C2-C4-C5 -106°	26.1
5	C1-C2-C4-C5 10°	27.0

C=C(C)[C@@H]1CC[C@@H](Cl)CC1:

conformer	shape	ΔE (kJ/mol)
1	C1-C2-C4-C5 -118°; C2 on C4 equatorial; Cl8 on C7 equatorial	0.0
2	C1-C2-C4-C5 -9°; C2 on C4 axial; Cl8 on C7 axial	6.8
3	C1-C2-C4-C5 -96°; C2 on C4 axial; Cl8 on C7 axial	19.0
4	C1-C2-C4-C5 9°	26.2
5	C1-C2-C4-C5 -111°	26.6

O=C(Cc1ccccc1)c1ccnnc1:

conformer	shape	ΔE (kJ/mol)
1	O1-C2-C3-C4 -106°; C2-C3-C4-C5 -132°; O1-C2-C10-C11 -3°	0.0
2	O1-C2-C3-C4 -105°; C2-C3-C4-C5 45°; O1-C2-C10-C11 176°	1.6
3	O1-C2-C3-C4 -103°; C2-C3-C4-C5 -128°; O1-C2-C10-C11 174°	1.7
4	O1-C2-C3-C4 0°; C2-C3-C4-C5 -89°; O1-C2-C10-C11 -1°	4.9

N#C/C=C\C(=O)O:

conformer	shape	ΔE (kJ/mol)
1	C3-C4-C5-O6 0°; C4-C5-O7-H10 180°	0.0
2	C3-C4-C5-O6 179°; C4-C5-O7-H10 180°	0.7
3	C3-C4-C5-O6 179°; C4-C5-O7-H10 1°; hydrogen bond O7-H···N1 2.29 Å	14.8
4	C3-C4-C5-O6 0°; C4-C5-O7-H10 0°	26.4